## Isomers (calculated, isolated molecules, 298.15 K)

### C12H14O (±0.01 eV)

| isomer | enthalpy above the lowest of these (eV) |
| --- | --- |
| C=CC/C(=C/c1ccco1)C1CC1 | 0.015 |
| C=CC/C(=C\c1ccco1)C1CC1 | 0.000 |

### C8H5N3O3 (±0.03 eV)

| isomer | enthalpy above the lowest of these (eV) |
| --- | --- |
| O=[N+]([O-])c1cc(-c2ccncc2)no1 | 3.997 |
| O=[N+]([O-])c1cc(-c2ccncc2)on1 | 3.914 |
| C#Cc1ccnc(C(=O)O/C=N\O)n1 | 3.102 |
| O=[N+]([O-])c1ccnc(-c2ccco2)n1 | 2.894 |
| O=Cc1ccc2nc([N+](=O)[O-])[nH]c2c1 | 2.041 |
| O=Cc1nc2ccc([N+](=O)[O-])cc2[nH]1 | 1.773 |
| O=C(Oc1ncno1)c1ccccn1 | 0.782 |
| [N-]=[N+]=NC(=O)c1ccc(C(=O)O)cc1 | 0.000 |